Geometry and vibrations, calculated (isolated molecules, Å, at the energy minimum)

CN(C)[C@H]1O[C@@H]1[C@H]1CO1, C6H11NO2

20
C6H11NO2
H -1.398 -0.760 3.262
H 0.427 1.325 -2.850
H -1.203 1.886 1.634
H 0.391 -2.034 -1.184
N 0.971 0.012 -1.319
H -2.059 0.879 3.771
C 0.638 0.265 -2.715
H 1.706 -1.521 -0.099
C 1.273 -1.390 -1.087
H -0.237 -0.308 -3.043
O -0.042 0.870 3.098
H 2.011 -1.706 -1.820
C -0.399 0.022 0.819
C -1.360 0.318 3.166
O -1.290 -0.061 -0.301
H 1.487 -0.000 -3.341
H -0.084 1.650 -0.600
H 0.012 -0.927 1.148
C -0.855 0.901 1.926
C 0.012 0.579 -0.463

Harmonic vibrations (cm^-1): 58, 82, 131, 162, 221, 238, 272, 322, 346, 428, 466, 530, 597, 752, 855, 870, 882, 939, 966, 1074, 1082, 1090, 1114, 1128, 1148, 1158, 1169, 1188, 1199, 1253, 1272, 1280, 1313, 1374, 1434, 1444, 1475, 1494, 1506, 1515, 1520, 1532, 1556, 2991, 2996, 3087, 3099, 3115, 3128, 3136, 3142, 3142, 3151, 3212
Zero-point energy: 106.7 kcal/mol
Entropy at 298.15 K (vibrations below 60 cm^-1 counted as 60): 400.2 J/(mol K)
Rotational constants (GHz): 4.332, 0.822, 0.787

CN(C)[C@H]1O[C@@H]1[C@@H]1CO1, C6H11NO2

20
C6H11NO2
H -0.256 -2.783 1.348
C -0.396 -0.540 -0.194
C -1.253 1.791 -0.790
H -2.135 1.349 -1.240
C 1.622 -0.856 1.104
H 2.090 0.065 0.763
H -1.023 3.304 -2.376
H -0.992 -0.928 -1.013
C 0.281 -2.721 0.395
O -1.444 3.119 -0.300
C -0.465 0.889 0.083
O -1.223 -0.030 0.886
H -0.375 -3.080 -0.396
H 0.347 1.377 0.610
H 0.440 3.114 -1.281
H 1.153 -3.371 0.439
N 0.711 -1.362 0.090
H 2.408 -1.593 1.254
H 1.126 -0.675 2.064
C -0.615 2.931 -1.447

Harmonic vibrations (cm^-1): 61, 83, 132, 166, 220, 237, 272, 331, 337, 431, 452, 547, 608, 764, 837, 867, 884, 936, 970, 1071, 1076, 1100, 1110, 1126, 1141, 1161, 1164, 1189, 1199, 1255, 1270, 1286, 1314, 1370, 1432, 1443, 1473, 1494, 1505, 1515, 1520, 1532, 1555, 2992, 3001, 3088, 3099, 3112, 3129, 3135, 3139, 3145, 3154, 3207
Zero-point energy: 106.7 kcal/mol
Entropy at 298.15 K (vibrations below 60 cm^-1 counted as 60): 399.7 J/(mol K)
Rotational constants (GHz): 4.358, 0.815, 0.783

CN(C)[C@H]1O[C@H]1CC(=O)O, C6H11NO3

21
C6H11NO3
H 0.291 0.027 2.173
C -0.852 -1.118 0.675
C -0.243 0.093 1.222
N 0.149 1.153 0.356
C 1.576 1.046 0.078
H 1.857 1.813 -0.641
O -0.389 -2.364 -2.743
C -1.122 -1.259 -0.792
H -1.241 2.479 1.163
H 1.796 0.067 -0.342
H -2.082 -1.745 -0.967
H 0.364 -2.839 -3.117
C -0.175 2.439 0.956
H 2.186 1.183 0.983
C -0.044 -2.042 -1.481
H -0.738 -2.039 1.234
H 0.080 3.233 0.257
H 0.376 2.610 1.893
O -1.640 -0.120 1.343
H -1.167 -0.269 -1.247
O 1.017 -2.348 -1.001

Harmonic vibrations (cm^-1): 41, 54, 81, 142, 175, 248, 248, 262, 343, 359, 378, 446, 506, 541, 596, 640, 675, 834, 866, 895, 924, 986, 1049, 1070, 1087, 1122, 1129, 1166, 1176, 1203, 1231, 1251, 1284, 1306, 1338, 1388, 1424, 1442, 1458, 1469, 1496, 1505, 1508, 1515, 1526, 1810, 2955, 2958, 3036, 3071, 3086, 3090, 3118, 3136, 3141, 3151, 3771
Zero-point energy: 109.7 kcal/mol
Entropy at 298.15 K (vibrations below 60 cm^-1 counted as 60): 426.0 J/(mol K)
Rotational constants (GHz): 2.275, 0.830, 0.717

CN(C)[C@H]1O[C@@H]1CCl, C5H10ClNO

18
C5H10ClNO
O 0.766 -0.754 -1.056
H -1.430 -0.948 -2.519
H 0.806 0.727 2.648
C -0.528 -1.153 -0.589
H -0.520 -1.768 0.303
C -0.149 0.248 -0.501
H 1.239 2.607 1.315
H 1.463 -0.526 1.581
C 1.159 1.976 0.433
Cl -3.126 -1.678 -1.051
C -1.453 -1.623 -1.669
H -1.195 -2.627 -1.994
H -0.522 0.918 -1.267
C 0.579 0.082 1.802
H -0.243 -0.568 2.090
H 0.820 2.590 -0.400
H 2.151 1.577 0.191
N 0.185 0.922 0.684

Harmonic vibrations (cm^-1): 53, 78, 131, 200, 215, 247, 267, 374, 386, 423, 487, 584, 719, 783, 844, 914, 970, 1062, 1075, 1108, 1117, 1131, 1147, 1189, 1208, 1254, 1271, 1302, 1354, 1393, 1444, 1471, 1494, 1497, 1505, 1516, 1523, 1547, 2989, 2998, 3087, 3095, 3100, 3129, 3137, 3145, 3150, 3166
Zero-point energy: 94.8 kcal/mol
Entropy at 298.15 K (vibrations below 60 cm^-1 counted as 60): 395.7 J/(mol K)
Rotational constants (GHz): 3.603, 0.805, 0.760

CN(C)[C@H]1O[C@H]1CN, C5H12N2O

20
C5H12N2O
H -0.148 0.027 1.781
H -0.651 2.074 -0.193
H -2.127 -2.059 2.348
N 0.809 0.610 -0.493
C -0.142 -0.385 -0.856
H -0.517 -2.260 2.350
C 2.055 0.395 -1.211
H 2.792 1.124 -0.879
O 0.054 -1.668 -0.289
H -1.897 0.238 1.734
H 1.931 0.495 -2.299
C -1.089 -0.477 1.571
H 0.986 2.685 -0.459
H -2.030 -1.308 -0.244
C -1.094 -0.902 0.129
H 0.038 2.083 -1.831
H 2.426 -0.603 -0.990
N -1.250 -1.581 2.511
C 0.264 1.930 -0.765
H -0.412 -0.418 -1.916

Harmonic vibrations (cm^-1): 59, 86, 141, 195, 243, 251, 278, 304, 340, 381, 475, 551, 617, 793, 818, 892, 926, 948, 1026, 1067, 1071, 1110, 1124, 1139, 1152, 1198, 1226, 1254, 1285, 1338, 1350, 1393, 1405, 1441, 1465, 1490, 1494, 1501, 1503, 1510, 1522, 1665, 2950, 2954, 3022, 3051, 3080, 3089, 3109, 3128, 3131, 3140, 3495, 3580
Zero-point energy: 111.2 kcal/mol
Entropy at 298.15 K (vibrations below 60 cm^-1 counted as 60): 392.4 J/(mol K)
Rotational constants (GHz): 3.827, 1.242, 1.113

CN(C)[C@H]1O[C@@H]1CN, C5H12N2O

20
C5H12N2O
N 0.262 1.467 -0.578
O 0.384 -1.009 -0.516
H -2.057 -1.712 0.233
N -0.838 -2.799 1.635
H -0.346 1.627 -2.571
H 2.209 0.897 0.070
C 0.558 1.750 -1.977
H -1.570 -3.438 1.912
C 1.437 1.652 0.257
H 1.333 1.088 -2.380
H -1.289 0.172 -1.045
C -0.287 -0.652 0.710
H -0.305 -3.259 0.907
H 1.159 1.627 1.308
H -1.997 -1.088 1.887
C -0.387 0.224 -0.445
C -1.407 -1.565 1.103
H 1.854 2.635 0.046
H 0.894 2.781 -2.070
H 0.394 -0.400 1.515

Harmonic vibrations (cm^-1): 74, 89, 142, 185, 224, 249, 272, 303, 345, 419, 442, 560, 610, 722, 855, 873, 902, 963, 1055, 1072, 1080, 1111, 1124, 1146, 1163, 1189, 1202, 1252, 1278, 1305, 1349, 1383, 1434, 1443, 1471, 1494, 1503, 1505, 1515, 1523, 1546, 1660, 2988, 2998, 3001, 3073, 3086, 3099, 3127, 3136, 3142, 3156, 3506, 3594
Zero-point energy: 111.4 kcal/mol
Entropy at 298.15 K (vibrations below 60 cm^-1 counted as 60): 391.4 J/(mol K)
Rotational constants (GHz): 5.349, 1.037, 0.984